Electron affinities of radicals (computed, isolated molecules, 298.15 K, machine-learned potential, ±1.9 kJ/mol):

{"radical": "CS(=O)[CH]CCCO", "anion": "CS(=O)[CH-]CCCO", "electron_affinity_kj_per_mol": 172.9}
{"radical": "C[C](C=O)CS", "anion": "C[C-](C=O)CS", "electron_affinity_kj_per_mol": 184.0}
{"radical": "[CH2]S(=O)CCCCO", "anion": "[CH2-]S(=O)CCCCO", "electron_affinity_kj_per_mol": 197.6}
{"radical": "[O]C1C=COC=C1", "anion": "[O-]C1C=COC=C1", "electron_affinity_kj_per_mol": 206.6}
{"radical": "CC(C=O)C[S]", "anion": "CC(C=O)C[S-]", "electron_affinity_kj_per_mol": 230.1}
{"radical": "CS(=O)CCCC[O]", "anion": "CS(=O)CCCC[O-]", "electron_affinity_kj_per_mol": 234.9}
{"radical": "O=Cc1ccc([S])cc1", "anion": "O=Cc1ccc([S-])cc1", "electron_affinity_kj_per_mol": 283.6}
{"radical": "[O]C(=O)n1ncnn1", "anion": "O=C([O-])n1ncnn1", "electron_affinity_kj_per_mol": 465.4}